**Calculated vibrations (gas phase, harmonic)**

CC[C@H]1C[C@@H]1/C=C\CC(=O)O, C9H14O2:

Harmonic vibrations (cm^-1): 29, 45, 58, 93, 121, 145, 207, 226, 269, 338, 381, 426, 450, 499, 563, 588, 628, 722, 764, 774, 817, 857, 899, 908, 935, 949, 985, 986, 1006, 1044, 1059, 1077, 1108, 1133, 1141, 1195, 1213, 1229, 1251, 1278, 1298, 1306, 1334, 1352, 1385, 1420, 1422, 1462, 1490, 1493, 1504, 1508, 1518, 1701, 1810, 3025, 3034, 3062, 3084, 3108, 3120, 3137, 3138, 3142, 3144, 3176, 3189, 3229, 3770
Zero-point energy: 135.5 kcal/mol
Entropy at 298.15 K (vibrations below 60 cm^-1 counted as 60): 455.3 J/(mol K)
Rotational constants (GHz): 1.568, 0.688, 0.528

CC[C@H]1C[C@@H]1/C=C\CF, C8H13F:

Harmonic vibrations (cm^-1): 28, 45, 101, 119, 170, 224, 247, 305, 361, 385, 454, 543, 584, 746, 776, 817, 856, 902, 932, 976, 990, 1001, 1022, 1033, 1060, 1077, 1084, 1106, 1133, 1196, 1212, 1228, 1272, 1288, 1298, 1329, 1351, 1395, 1418, 1434, 1472, 1493, 1505, 1506, 1514, 1521, 1712, 3027, 3037, 3063, 3064, 3112, 3118, 3124, 3135, 3139, 3143, 3175, 3179, 3231
Zero-point energy: 121.2 kcal/mol
Entropy at 298.15 K (vibrations below 60 cm^-1 counted as 60): 416.8 J/(mol K)
Rotational constants (GHz): 2.364, 0.800, 0.652

CC[C@H]1C[C@H]1/C=C/N, C7H13N:

Harmonic vibrations (cm^-1): 53, 105, 141, 185, 210, 243, 298, 350, 376, 433, 513, 595, 684, 759, 798, 825, 831, 879, 928, 967, 980, 1023, 1062, 1067, 1090, 1113, 1138, 1149, 1204, 1231, 1240, 1304, 1331, 1344, 1370, 1411, 1412, 1437, 1491, 1500, 1505, 1511, 1655, 1735, 3033, 3034, 3073, 3108, 3114, 3123, 3135, 3140, 3148, 3182, 3229, 3553, 3658
Zero-point energy: 118.7 kcal/mol
Entropy at 298.15 K (vibrations below 60 cm^-1 counted as 60): 391.6 J/(mol K)
Rotational constants (GHz): 2.894, 1.268, 1.015

CC[C@H]1C[C@H]1/C=C\N, C7H13N:

Harmonic vibrations (cm^-1): 52, 100, 162, 171, 231, 260, 292, 371, 427, 475, 566, 647, 670, 725, 762, 808, 841, 880, 939, 956, 986, 1011, 1050, 1057, 1084, 1115, 1137, 1146, 1194, 1207, 1235, 1301, 1312, 1339, 1369, 1415, 1433, 1453, 1494, 1498, 1505, 1513, 1646, 1713, 3034, 3036, 3072, 3109, 3115, 3125, 3128, 3148, 3176, 3197, 3221, 3557, 3670
Zero-point energy: 118.8 kcal/mol
Entropy at 298.15 K (vibrations below 60 cm^-1 counted as 60): 387.4 J/(mol K)
Rotational constants (GHz): 3.992, 1.172, 1.005

CC[C@H]1C[C@@H]1/C=C/N, C7H13N:

Harmonic vibrations (cm^-1): 66, 92, 121, 169, 210, 236, 318, 358, 382, 408, 440, 596, 682, 766, 806, 821, 869, 910, 916, 965, 982, 1018, 1062, 1068, 1101, 1107, 1135, 1153, 1210, 1232, 1237, 1295, 1331, 1342, 1363, 1382, 1414, 1446, 1492, 1505, 1506, 1514, 1654, 1735, 3024, 3035, 3060, 3109, 3114, 3118, 3128, 3142, 3147, 3180, 3230, 3554, 3658
Zero-point energy: 118.5 kcal/mol
Entropy at 298.15 K (vibrations below 60 cm^-1 counted as 60): 394.6 J/(mol K)
Rotational constants (GHz): 4.926, 0.888, 0.798

CC[C@H]1C[C@H]1/C=C/SC, C8H14S:

Harmonic vibrations (cm^-1): 32, 61, 103, 120, 129, 174, 201, 226, 271, 311, 361, 401, 461, 543, 734, 746, 796, 817, 824, 856, 887, 938, 968, 976, 986, 999, 1024, 1058, 1062, 1115, 1140, 1176, 1203, 1238, 1257, 1298, 1317, 1344, 1357, 1396, 1415, 1435, 1476, 1491, 1498, 1500, 1506, 1515, 1667, 3035, 3038, 3045, 3074, 3110, 3117, 3133, 3137, 3138, 3144, 3148, 3157, 3166, 3230
Zero-point energy: 125.9 kcal/mol
Entropy at 298.15 K (vibrations below 60 cm^-1 counted as 60): 439.5 J/(mol K)
Rotational constants (GHz): 2.397, 0.601, 0.524